Conformers, calculated (isolated molecules, atoms numbered as in the SMILES, hydrogens last, ±0.1 kcal/mol)

**NC(=O)c1cc(NC(=O)Nc2nnno2)cnc1OC(F)(F)F**

conformer: shape | ΔE (kcal/mol)
1: H24-N1-C2-O3 1°; N1-C2-C4-C5 -178°; C5-C6-N7-C8 -175°; C6-N7-C8-O9 0°; N7-C8-N10-C11 0°; hydrogen bond N7-H···N12 1.93 Å | 0.00
2: H24-N1-C2-O3 -1°; N1-C2-C4-C5 177°; C5-C6-N7-C8 7°; C6-N7-C8-O9 0°; N7-C8-N10-C11 0°; hydrogen bond N7-H···N12 1.92 Å | 0.80
3: H24-N1-C2-O3 0°; N1-C2-C4-C5 179°; C5-C6-N7-C8 -173°; C6-N7-C8-O9 -1°; N7-C8-N10-C11 1° | 3.85
4: H24-N1-C2-O3 179°; N1-C2-C4-C5 -177°; C5-C6-N7-C8 22°; C6-N7-C8-O9 -3°; N7-C8-N10-C11 -3° | 4.90
5: H24-N1-C2-O3 -9°; N1-C2-C4-C5 55°; C5-C6-N7-C8 -178°; C6-N7-C8-O9 1°; N7-C8-N10-C11 0°; hydrogen bond N7-H···N12 1.92 Å | 5.44

**F[C@@H]1CC[C@@H](c2ccccc2)C1**

1: C4-C5-C6-C7 -120° | 0.00
2: C4-C5-C6-C7 49° | 0.37
3: C4-C5-C6-C7 126° | 0.74

**CC/C=C/CCc1ccccc1**

1: C1-C2-C3-C4 117°; C3-C4-C5-C6 109°; C4-C5-C6-C7 -66°; C5-C6-C7-C8 94° | 0.00
2: C1-C2-C3-C4 117°; C3-C4-C5-C6 116°; C4-C5-C6-C7 62°; C5-C6-C7-C8 77° | 0.34
3: C1-C2-C3-C4 118°; C3-C4-C5-C6 -111°; C4-C5-C6-C7 67°; C5-C6-C7-C8 82° | 0.35
4: C1-C2-C3-C4 -118°; C3-C4-C5-C6 -117°; C4-C5-C6-C7 -179°; C5-C6-C7-C8 -89° | 0.38
5: C1-C2-C3-C4 118°; C3-C4-C5-C6 -117°; C4-C5-C6-C7 -179°; C5-C6-C7-C8 88° | 0.40